Conformers (calculated, gas phase, atoms numbered as in the SMILES, hydrogens last, ±0.4 kJ/mol)

COC[C@@H]1C=C[C@@H](CN)C=C1:

| conformer | shape | relative energy (kJ/mol) |
| --- | --- | --- |
| 1 | C1-O2-C3-C4 -177°; O2-C3-C4-C5 -171°; C6-C7-C8-N9 -64°; C7-C8-N9-H23 170° | 0.0 |
| 2 | C1-O2-C3-C4 177°; O2-C3-C4-C5 -64°; C6-C7-C8-N9 -62°; C7-C8-N9-H23 62° | 0.2 |
| 3 | C1-O2-C3-C4 177°; O2-C3-C4-C5 -64°; C6-C7-C8-N9 -174°; C7-C8-N9-H23 -63° | 0.3 |
| 4 | C1-O2-C3-C4 -78°; O2-C3-C4-C5 -61°; C6-C7-C8-N9 -62°; C7-C8-N9-H23 -56° | 5.2 |
| 5 | C1-O2-C3-C4 -180°; O2-C3-C4-C5 64°; C6-C7-C8-N9 -173°; C7-C8-N9-H23 54° | 5.3 |

CC(=O)CC(=O)/N=C/c1ccccc1:

| conformer | shape | relative energy (kJ/mol) |
| --- | --- | --- |
| 1 | C1-C2-C4-C5 -172°; C2-C4-C5-O6 -107°; C4-C5-N7-C8 -121°; N7-C8-C9-C10 2° | 0.0 |
| 2 | C1-C2-C4-C5 -74°; C2-C4-C5-O6 10°; C4-C5-N7-C8 139°; N7-C8-C9-C10 0° | 2.0 |

CC(=O)CC(=O)/N=C\c1ccccc1:

| conformer | shape | relative energy (kJ/mol) |
| --- | --- | --- |
| 1 | C1-C2-C4-C5 -85°; C2-C4-C5-O6 22°; C4-C5-N7-C8 92°; N7-C8-C9-C10 -179° | 0.0 |
| 2 | C1-C2-C4-C5 84°; C2-C4-C5-O6 -21°; C4-C5-N7-C8 -88°; N7-C8-C9-C10 -6° | 0.0 |
| 3 | C1-C2-C4-C5 -86°; C2-C4-C5-O6 29°; C4-C5-N7-C8 104°; N7-C8-C9-C10 -17° | 0.2 |
| 4 | C1-C2-C4-C5 84°; C2-C4-C5-O6 -111°; C4-C5-N7-C8 -94°; N7-C8-C9-C10 -38° | 2.4 |

N#C[C@](N)(S)CO:

| conformer | shape | relative energy (kJ/mol) |
| --- | --- | --- |
| 1 | C2-C3-N4-H8 67°; C2-C3-S5-H10 171°; C2-C3-C6-O7 -65°; C3-C6-O7-H13 78° | 0.0 |
| 2 | C2-C3-N4-H8 44°; C2-C3-S5-H10 -162°; C2-C3-C6-O7 179°; C3-C6-O7-H13 51°; hydrogen bond O7-H···N4 2.30 Å | 0.4 |
| 3 | C2-C3-N4-H8 -55°; C2-C3-S5-H10 -74°; C2-C3-C6-O7 61°; C3-C6-O7-H13 -75° | 4.2 |
| 4 | C2-C3-N4-H8 71°; C2-C3-S5-H10 -36°; C2-C3-C6-O7 -65°; C3-C6-O7-H13 180° | 7.1 |
| 5 | C2-C3-N4-H8 -69°; C2-C3-S5-H10 -167°; C2-C3-C6-O7 180°; C3-C6-O7-H13 174° | 7.2 |